Reaction thermochemistry (computed, isolated molecules, 298.15 K, machine-learned potential, ±0.5 kcal/mol)

{"reaction": "CN=C(C)C + chlorine (ClCl) = CC(C)=NCCl + hydrogen chloride (Cl)", "type": "chlorination of a saturated carbon", "heat_of_reaction_kcal_per_mol": -29.1, "delta_g_kcal_per_mol": -28.4, "log10_k": 20.9}
{"reaction": "CC(C)(C)CN=CCF + methane (C) = C=NCC(C)(C)C + CCF", "type": "exchange of groups with methane", "heat_of_reaction_kcal_per_mol": 4.9, "delta_g_kcal_per_mol": 3.2, "log10_k": -2.3}